**Computed conformers (isolated molecules, atoms numbered as in the SMILES, hydrogens last, from a machine-learned potential, ±0.004 eV)**

C[P@@](COc1ncc[nH]1)[C@H]1c2cnccc2CC[C@@H]1B(O)O

conformer  shape                                                                                                                           ΔE (eV)
1          C1-P2-C3-O4 167°; P2-C3-O4-C5 63°; C3-O4-C5-N6 -154°; C1-P2-C10-C11 60°; C18-C19-B20-O21 -76°; hydrogen bond O22-H···N6 1.90 Å  0.000
2          C1-P2-C3-O4 54°; P2-C3-O4-C5 112°; C3-O4-C5-N6 5°; C1-P2-C10-C11 64°; C18-C19-B20-O21 36°                                       0.039
3          C1-P2-C3-O4 -106°; P2-C3-O4-C5 -76°; C3-O4-C5-N6 -10°; C1-P2-C10-C11 59°; C18-C19-B20-O21 21°                                   0.116

C[P@@](COc1ncc[nH]1)[C@H]1c2cnccc2CC[C@H]1B(O)O

conformer  shape                                                                                                                          ΔE (eV)
1          C1-P2-C3-O4 175°; P2-C3-O4-C5 -175°; C3-O4-C5-N6 0°; C1-P2-C10-C11 2°; C18-C19-B20-O21 143°                                    0.000
2          C1-P2-C3-O4 55°; P2-C3-O4-C5 148°; C3-O4-C5-N6 -10°; C1-P2-C10-C11 70°; C18-C19-B20-O21 19°; hydrogen bond O21-H···N6 2.22 Å   0.015
3          C1-P2-C3-O4 58°; P2-C3-O4-C5 -165°; C3-O4-C5-N6 1°; C1-P2-C10-C11 62°; C18-C19-B20-O21 154°                                    0.054
4          C1-P2-C3-O4 41°; P2-C3-O4-C5 161°; C3-O4-C5-N6 23°; C1-P2-C10-C11 -28°; C18-C19-B20-O21 171°; hydrogen bond N9-H···N13 2.27 Å  0.058

C#CCc1cccc(CCO)c1

conformer  shape                                                                           ΔE (eV)
1          C2-C3-C4-C5 148°; C7-C8-C9-C10 -89°; C8-C9-C10-O11 -64°; C9-C10-O11-H23 59°     0.000
2          C2-C3-C4-C5 88°; C7-C8-C9-C10 81°; C8-C9-C10-O11 62°; C9-C10-O11-H23 -58°       0.026
3          C2-C3-C4-C5 -176°; C7-C8-C9-C10 93°; C8-C9-C10-O11 -180°; C9-C10-O11-H23 -179°  0.051
4          C2-C3-C4-C5 90°; C7-C8-C9-C10 89°; C8-C9-C10-O11 -180°; C9-C10-O11-H23 -180°    0.077
5          C2-C3-C4-C5 -89°; C7-C8-C9-C10 92°; C8-C9-C10-O11 178°; C9-C10-O11-H23 65°      0.080

C[Si](C)(C)[C@@H]1COCCN[C@@H]1S[C@@H]1CCC[C@@H]2OCC[C@H]21

conformer  shape                                                                                                                                ΔE (eV)
1          C1-Si2-C5-C6 -156°; N10-C11-S12-C13 58°; C11-S12-C13-C14 -150°; S12 on C13 equatorial; O18 on C17 equatorial; C20 on C21 equatorial  0.000
2          C1-Si2-C5-C6 89°; N10-C11-S12-C13 55°; C11-S12-C13-C14 -99°; S12 on C13 equatorial; O18 on C17 equatorial; C20 on C21 equatorial     0.011
3          C1-Si2-C5-C6 -156°; N10-C11-S12-C13 68°; C11-S12-C13-C14 62°; S12 on C13 equatorial; O18 on C17 equatorial; C20 on C21 equatorial    0.054
4          C1-Si2-C5-C6 -32°; N10-C11-S12-C13 174°; C11-S12-C13-C14 -55°; S12 on C13 equatorial; O18 on C17 equatorial; C20 on C21 equatorial   0.056
5          C1-Si2-C5-C6 -38°; N10-C11-S12-C13 172°; C11-S12-C13-C14 -54°; S12 on C13 equatorial; O18 on C17 equatorial; C20 on C21 equatorial   0.076

C[Si](C)(C)[C@@H]1COCCN[C@@H]1S[C@H]1CCC[C@@H]2OCC[C@@H]21

conformer  shape                                                                                                                     ΔE (eV)
1          C1-Si2-C5-C6 172°; N10-C11-S12-C13 52°; C11-S12-C13-C14 73°; S12 on C13 axial; O18 on C17 equatorial; C20 on C21 axial    0.000
2          C1-Si2-C5-C6 172°; N10-C11-S12-C13 61°; C11-S12-C13-C14 140°; S12 on C13 axial; O18 on C17 equatorial; C20 on C21 axial   0.034
3          C1-Si2-C5-C6 -151°; N10-C11-S12-C13 94°; C11-S12-C13-C14 171°; S12 on C13 axial; O18 on C17 equatorial; C20 on C21 axial  0.038
4          C1-Si2-C5-C6 87°; N10-C11-S12-C13 99°; C11-S12-C13-C14 -62°                                                               0.080
5          C1-Si2-C5-C6 170°; N10-C11-S12-C13 55°; C11-S12-C13-C14 69°                                                               0.132

C[Si](C)(C)[C@@H]1COCCN[C@@H]1S[C@H]1CCC[C@H]2OCC[C@H]12

conformer  shape                                                                                                                              ΔE (eV)
1          C1-Si2-C5-C6 -32°; N10-C11-S12-C13 61°; C11-S12-C13-C14 81°; S12 on C13 equatorial; O18 on C17 equatorial; C20 on C21 equatorial   0.000
2          C1-Si2-C5-C6 -69°; N10-C11-S12-C13 67°; C11-S12-C13-C14 80°; S12 on C13 equatorial; O18 on C17 equatorial; C20 on C21 equatorial   0.017
3          C1-Si2-C5-C6 -21°; N10-C11-S12-C13 50°; C11-S12-C13-C14 66°; S12 on C13 equatorial; O18 on C17 equatorial; C20 on C21 equatorial   0.066
4          C1-Si2-C5-C6 52°; N10-C11-S12-C13 117°; C11-S12-C13-C14 163°; S12 on C13 equatorial; O18 on C17 equatorial; C20 on C21 equatorial  0.101
5          C1-Si2-C5-C6 -75°; N10-C11-S12-C13 95°; C11-S12-C13-C14 148°; S12 on C13 equatorial; O18 on C17 equatorial; C20 on C21 equatorial  0.114